Effects of one substituent, calculated (isolated molecules, 298.15 K, ±0.5 kcal/mol)

**Bond dissociation enthalpy**

| substituent | molecule | product | bond dissociation enthalpy (kcal/mol) |
| --- | --- | --- | --- |
| formyl | C[Si](C)(C)CC(C=O)C(=O)O | C[Si](C)(C)C[CH]C=O + O=[C]O | 75.5 |
| difluoromethyl | C[Si](C)(C)CC(C(=O)O)C(F)F | C[Si](C)(C)C[CH]C(F)F + O=[C]O | 88.3 |
| chloro | C[Si](C)(C)CC(Cl)C(=O)O | C[Si](C)(C)C[CH]Cl + O=[C]O | 84.8 |
| carboxy | C[Si](C)(C)CC(C(=O)O)C(=O)O | C[Si](C)(C)C[CH]C(=O)O + O=[C]O | 78.2 |
| cyclobutyl | C[Si](C)(C)CC(C(=O)O)C1CCC1 | C[Si](C)(C)C[CH]C1CCC1 + O=[C]O | 88.9 |

**Imine formation with methylamine with CN**

| substituent | molecule | product | reaction enthalpy (kcal/mol) |
| --- | --- | --- | --- |
| methylthio | C=CCC(=O)c1cccc(SC)c1 | C=CCC(=NC)c1cccc(SC)c1 + O | 0.4 |
| bromo | C=CCC(=O)c1cccc(Br)c1 | C=CCC(=NC)c1cccc(Br)c1 + O | -1.3 |
| phenyl | C=CCC(=O)c1cccc(-c2ccccc2)c1 | C=CCC(=NC)c1cccc(-c2ccccc2)c1 + O | -0.7 |
| mercapto | C=CCC(=O)c1cccc(S)c1 | C=CCC(=NC)c1cccc(S)c1 + O | -1.0 |
| methoxy | C=CCC(=O)c1cccc(OC)c1 | C=CCC(=NC)c1cccc(OC)c1 + O | 0.4 |

**Proton affinity**

| substituent | molecule | product | proton affinity (kcal/mol) |
| --- | --- | --- | --- |
| carboxy | NCc1cnc(C(=O)O)cn1 | NCc1cnc(C(=O)O)c[nH+]1 | 217.2 |
| mercapto | NCc1cnc(S)cn1 | NCc1cnc(S)c[nH+]1 | 222.9 |
| methoxy | COc1cnc(CN)cn1 | COc1c[nH+]c(CN)cn1 | 226.9 |
| cyclopropyl | NCc1cnc(C2CC2)cn1 | NCc1cnc(C2CC2)c[nH+]1 | 228.1 |
| bromo | NCc1cnc(Br)cn1 | NCc1cnc(Br)c[nH+]1 | 219.3 |